## Proton affinities, computed (isolated molecules, 298.15 K, ±2 kJ/mol)

### CC(C)(C)c1ccc(O)o1

ion formed	atom	proton affinity (kJ/mol)
CC(C)(C)c1ccc([OH2+])o1	O	719.5

### CC(C)(C)c1ccc(S)o1

ion formed	atom	proton affinity (kJ/mol)
CC(C)(C)c1ccc([SH2+])o1	S	785.6